# Reaction energies, computed (gas phase, 298.15 K, machine-learned potential, ±3 kJ/mol)

reaction	type	ΔH (kJ/mol)	Gibbs energy of reaction (kJ/mol)
C=CC(C)(C)CC(=O)O + CN → C=CC(C)(C)CC(=O)NC + O	condensation of the acid with methylamine	-30	-26
C=CC(C)(C)CC(=O)O + C → C=CC(C)(C)CC + O=CO	exchange of groups with methane	38	29
C=CC(C)(C)CC(=O)O + ClCl → C=CC(C)(CCl)CC(=O)O + Cl	chlorination of a saturated carbon	-121	-118
C=CC(C)(C)CC(=O)O + O → CC(C)(CCO)CC(=O)O	addition of water to the C=C bond	-44	7
C=CC(C)(C)CC(=O)O + Br → CC(Br)C(C)(C)CC(=O)O	addition of hydrogen bromide to the C=C bond	-82	-34
C=CC(C)(C)CC(=O)O + CO → C=CC(C)(C)CC(=O)OC + O	esterification with methanol	-22	-17
C=CC(C)(C)CC(=O)O + Cl → CC(Cl)C(C)(C)CC(=O)O	addition of hydrogen chloride to the C=C bond	-74	-28
C=CC(C)(C)CC(=O)O + Cl → CC(C)(CCCl)CC(=O)O	addition of hydrogen chloride to the C=C bond	-61	-15
C=CC(C)(C)CC(=O)OC + Br → COC(=O)CC(C)(C)CCBr	addition of hydrogen bromide to the C=C bond	-71	-25
C=CC(C)(C)CC(=O)OC + C → C=CC + COC(=O)CC(C)C	exchange of groups with methane	14	2
C=CC(C)(C)CC(=O)OC + Cl → COC(=O)CC(C)(C)CCCl	addition of hydrogen chloride to the C=C bond	-58	-11
C=CC(C)(C)CC(=O)OC + Br → COC(=O)CC(C)(C)C(C)Br	addition of hydrogen bromide to the C=C bond	-80	-33
C=CC(C)(C)CC(=O)OC + C=CC=C → COC(=O)CC(C)(C)C1CC=CCC1	Diels-Alder reaction with 1,3-butadiene	-159	-94
C=CC(C)(C)CC(=O)OC + [H][H] → CCC(C)(C)CC(=O)OC	hydrogenation of the C=C bond	-126	-89
C=CC(C)(C)CC(=O)OC + ClCl → C=CC(C)(C)C(Cl)C(=O)OC + Cl	chlorination of a saturated carbon	-110	-106
C=CC(C)(C)CC(=O)OC + BrBr → COC(=O)CC(C)(C)C(Br)CBr	addition of bromine to the C=C bond	-115	-65
C=CC(C)(C)CC(C)=O + Cl → CC(=O)CC(C)(C)C(C)Cl	addition of hydrogen chloride to the C=C bond	-76	-30
C=CC(C)(C)CC(C)=O + C → C=CC(C)(C)CC=O + CC	exchange of groups with methane	40	35
C=CC(C)(C)CC(C)=O + [H][H] → C=CC(C)(C)CC(C)O	hydrogenation of the C=O bond	-51	-14
C=CC(C)(C)CC(C)=O + Br → CC(=O)CC(C)(C)C(C)Br	addition of hydrogen bromide to the C=C bond	-84	-37
C=CC(C)(C)CC(C)=O + C → C=CC + CC(=O)CC(C)C	exchange of groups with methane	12	-1
C=CC(C)(C)CC(C)=O + O → CC(=O)CC(C)(C)C(C)O	addition of water to the C=C bond	-52	-4
C=CC(C)(C)CC(C)=O + NO → C=CC(C)(C)CC(C)=NO + O	oxime formation	-47	-40
C=CC(C)(C)CC(C)=O + C#N → C=CC(C)(C)CC(C)(O)C#N	addition of hydrogen cyanide to the carbonyl group	-35	15
C=CC(C)(C)CC(N)=O + Cl → CC(Cl)C(C)(C)CC(N)=O	addition of hydrogen chloride to the C=C bond	-76	-29
C=CC(C)(C)CC(N)=O + Br → CC(C)(CCBr)CC(N)=O	addition of hydrogen bromide to the C=C bond	-67	-21
C=CC(C)(C)CC(N)=O + [H][H] → CCC(C)(C)CC(N)=O	hydrogenation of the C=C bond	-124	-89
C=CC(C)(C)CC(N)=O + C → C=CC(C)C + CCC(N)=O	exchange of groups with methane	19	1
C=CC(C)(C)CC(N)=O + ClCl → C=CC(C)(C)C(Cl)C(N)=O + Cl	chlorination of a saturated carbon	-117	-115
C=CC(C)(C)CC(N)=O + ClCl → C=CC(C)(CCl)CC(N)=O + Cl	chlorination of a saturated carbon	-120	-118
C=CC(C)(C)CC(N)=O + Br → CC(Br)C(C)(C)CC(N)=O	addition of hydrogen bromide to the C=C bond	-83	-36
C=CC(C)(C)CC(N)=O + O → C=CC(C)(C)CC(=O)O + N	hydrolysis of the C(=O)-N bond	6	5
C=CC(C)(C)CC1CC1 + Cl → CC(Cl)C(C)(C)CC1CC1	addition of hydrogen chloride to the C=C bond	-71	-24
C=CC(C)(C)CC1CC1 + [H][H] → CCC(C)(C)CC1CC1	hydrogenation of the C=C bond	-123	-86
C=CC(C)(C)CC1CC1 + C=CC=C → CC(C)(CC1CC1)C1CC=CCC1	Diels-Alder reaction with 1,3-butadiene	-155	-91
C=CC(C)(C)CC1CC1 + Br → CC(C)(CCBr)CC1CC1	addition of hydrogen bromide to the C=C bond	-68	-23
C=CC(C)(C)CC1CC1 + ClCl → C=CC(C)(C)C(Cl)C1CC1 + Cl	chlorination of a saturated carbon	-129	-125
C=CC(C)(C)CC1CC1 + C → C=C + CC(C)(C)CC1CC1	exchange of groups with methane	20	16
C=CC(C)(C)CC1CC1 + [H][H] → C=CC(C)(C)CCCC	opening of the three-membered ring with hydrogen	-150	-119
C=CC(C)(C)CC1CC1 + [H][H] → C=CC(C)(C)CC(C)C	opening of the three-membered ring with hydrogen	-148	-114
C=CC(C)(C)CC=O + NO → C=CC(C)(C)CC=NO + O	oxime formation	-58	-52
C=CC(C)(C)CC=O + C#N → C=CC(C)(C)CC(O)C#N	addition of hydrogen cyanide to the carbonyl group	-54	-2
C=CC(C)(C)CC=O + [H][H] → C=CC(C)(C)CCO	hydrogenation of the C=O bond	-69	-32
C=CC(C)(C)CC=O + CN → C=CC(C)(C)CC=NC + O	imine formation with methylamine	-23	-17
C=CC(C)(C)CC=O + ClCl → C=CC(C)(C)C(Cl)C=O + Cl	chlorination of a saturated carbon	-119	-115
C=CC(C)(C)CC=O + C → C=CC + CC(C)CC=O	exchange of groups with methane	14	4
C=CC(C)(C)CC=O + O → CC(C)(CC=O)CCO	addition of water to the C=C bond	-38	12
C=CC(C)(C)CC=O + ClCl → C=CC(C)(CCl)CC=O + Cl	chlorination of a saturated carbon	-121	-117